Calculated conformers (gas phase, atoms numbered as in the SMILES, hydrogens last, ±0.4 kJ/mol):

CC(=O)C[C@@H]1C[C@@H]1/C=C\B(O)O

conformer: shape, ΔE (kJ/mol)
1: C1-C2-C4-C5 -176°; C2-C4-C5-C6 149°; C6-C7-C8-C9 176°; C8-C9-B10-O11 -141°; C9-B10-O11-H24 -178°; hydrogen bond O12-H···O3 1.93 Å, 0.0
2: C1-C2-C4-C5 -178°; C2-C4-C5-C6 148°; C6-C7-C8-C9 175°; C8-C9-B10-O11 -135°; C9-B10-O11-H24 3°; hydrogen bond O12-H···O3 1.93 Å, 8.7
3: C1-C2-C4-C5 33°; C2-C4-C5-C6 137°; C6-C7-C8-C9 161°; C8-C9-B10-O11 -173°; C9-B10-O11-H24 1°, 15.3

CC(=O)C[C@@H]1C[C@H]1/C=C\B(O)O

1: C1-C2-C4-C5 157°; C2-C4-C5-C6 146°; C6-C7-C8-C9 -162°; C8-C9-B10-O11 -38°; C9-B10-O11-H24 -8°; hydrogen bond O11-H···O3 1.91 Å, 0.0
2: C1-C2-C4-C5 158°; C2-C4-C5-C6 147°; C6-C7-C8-C9 -162°; C8-C9-B10-O11 -42°; C9-B10-O11-H24 -7°; hydrogen bond O11-H···O3 1.93 Å, 7.9
3: C1-C2-C4-C5 32°; C2-C4-C5-C6 137°; C6-C7-C8-C9 -161°; C8-C9-B10-O11 -11°; C9-B10-O11-H24 -179°, 13.1

CC(=O)C[C@@H]1C[C@@H]1/C=C\Br

1: C1-C2-C4-C5 -58°; C2-C4-C5-C6 166°; C6-C7-C8-C9 163°, 0.0
2: C1-C2-C4-C5 173°; C2-C4-C5-C6 -94°; C6-C7-C8-C9 156°, 0.5
3: C1-C2-C4-C5 -139°; C2-C4-C5-C6 157°; C6-C7-C8-C9 -176°, 2.2
4: C1-C2-C4-C5 174°; C2-C4-C5-C6 151°; C6-C7-C8-C9 53°, 4.0
5: C1-C2-C4-C5 69°; C2-C4-C5-C6 152°; C6-C7-C8-C9 72°, 6.4

CC(=O)C[C@@H]1C[C@H]1/C=C\Br

1: C1-C2-C4-C5 -81°; C2-C4-C5-C6 159°; C6-C7-C8-C9 -152°, 0.0
2: C1-C2-C4-C5 168°; C2-C4-C5-C6 -90°; C6-C7-C8-C9 -149°, 0.6
3: C1-C2-C4-C5 -178°; C2-C4-C5-C6 -87°; C6-C7-C8-C9 -146°, 1.0
4: C1-C2-C4-C5 37°; C2-C4-C5-C6 139°; C6-C7-C8-C9 -160°, 2.2
5: C1-C2-C4-C5 -177°; C2-C4-C5-C6 156°; C6-C7-C8-C9 -75°, 8.3

CC(=O)C[C@@H]1C[C@@H]1/C=C\C(=O)O

1: C1-C2-C4-C5 35°; C2-C4-C5-C6 136°; C6-C7-C8-C9 166°; C8-C9-C10-O11 10°; C9-C10-O12-H24 -179°, 0.0
2: C1-C2-C4-C5 -56°; C2-C4-C5-C6 166°; C6-C7-C8-C9 163°; C8-C9-C10-O11 8°; C9-C10-O12-H24 -179°, 2.6
3: C1-C2-C4-C5 179°; C2-C4-C5-C6 -93°; C6-C7-C8-C9 153°; C8-C9-C10-O11 1°; C9-C10-O12-H24 -180°, 3.1
4: C1-C2-C4-C5 -171°; C2-C4-C5-C6 154°; C6-C7-C8-C9 150°; C8-C9-C10-O11 -4°; C9-C10-O12-H24 -180°, 3.8
5: C1-C2-C4-C5 66°; C2-C4-C5-C6 -92°; C6-C7-C8-C9 148°; C8-C9-C10-O11 0°; C9-C10-O12-H24 180°, 5.3

CC(=O)C[C@@H]1C[C@H]1/C=C/C(=O)O

1: C1-C2-C4-C5 -175°; C2-C4-C5-C6 159°; C6-C7-C8-C9 95°; C8-C9-C10-O11 1°; C9-C10-O12-H24 180°, 0.0
2: C1-C2-C4-C5 180°; C2-C4-C5-C6 152°; C6-C7-C8-C9 -10°; C8-C9-C10-O11 1°; C9-C10-O12-H24 -180°, 0.4
3: C1-C2-C4-C5 -176°; C2-C4-C5-C6 158°; C6-C7-C8-C9 95°; C8-C9-C10-O11 180°; C9-C10-O12-H24 -180°, 1.8
4: C1-C2-C4-C5 -69°; C2-C4-C5-C6 -76°; C6-C7-C8-C9 13°; C8-C9-C10-O11 0°; C9-C10-O12-H24 -180°, 2.4
5: C1-C2-C4-C5 68°; C2-C4-C5-C6 -88°; C6-C7-C8-C9 30°; C8-C9-C10-O11 -179°; C9-C10-O12-H24 -180°, 4.7